Conformers (calculated, gas phase, atoms numbered as in the SMILES, hydrogens last, ±0.4 kJ/mol)

COc1ccc(CC(=O)OC(=O)CBr)cc1:

{"conformer": "1", "shape": "C1-O2-C3-C4 0°; C5-C6-C7-C8 -122°; C6-C7-C8-O9 -132°; C7-C8-O10-C11 43°; C8-O10-C11-O12 14°", "energy_above_the_lowest_kj_per_mol": 0.0}
{"conformer": "2", "shape": "C1-O2-C3-C4 -2°; C5-C6-C7-C8 91°; C6-C7-C8-O9 103°; C7-C8-O10-C11 163°; C8-O10-C11-O12 146°", "energy_above_the_lowest_kj_per_mol": 0.2}
{"conformer": "3", "shape": "C1-O2-C3-C4 -1°; C5-C6-C7-C8 64°; C6-C7-C8-O9 -135°; C7-C8-O10-C11 41°; C8-O10-C11-O12 29°", "energy_above_the_lowest_kj_per_mol": 2.7}
{"conformer": "4", "shape": "C1-O2-C3-C4 -1°; C5-C6-C7-C8 88°; C6-C7-C8-O9 3°; C7-C8-O10-C11 161°; C8-O10-C11-O12 147°", "energy_above_the_lowest_kj_per_mol": 5.1}
{"conformer": "5", "shape": "C1-O2-C3-C4 180°; C5-C6-C7-C8 113°; C6-C7-C8-O9 133°; C7-C8-O10-C11 -46°; C8-O10-C11-O12 -19°", "energy_above_the_lowest_kj_per_mol": 6.0}

COc1ccc(CC(=O)OC(=O)CC(N)=O)cc1:

{"conformer": "1", "shape": "C1-O2-C3-C4 -10°; C5-C6-C7-C8 112°; C6-C7-C8-O9 144°; C7-C8-O10-C11 -47°; C8-O10-C11-O12 -32°; hydrogen bond N15-H···O12 2.00 Å", "energy_above_the_lowest_kj_per_mol": 0.0}
{"conformer": "2", "shape": "C1-O2-C3-C4 178°; C5-C6-C7-C8 89°; C6-C7-C8-O9 130°; C7-C8-O10-C11 101°; C8-O10-C11-O12 4°; hydrogen bond N15-H···O12 2.14 Å", "energy_above_the_lowest_kj_per_mol": 4.3}
{"conformer": "3", "shape": "C1-O2-C3-C4 -179°; C5-C6-C7-C8 100°; C6-C7-C8-O9 100°; C7-C8-O10-C11 162°; C8-O10-C11-O12 124°; hydrogen bond N15-H···O12 2.03 Å", "energy_above_the_lowest_kj_per_mol": 11.4}
{"conformer": "4", "shape": "C1-O2-C3-C4 180°; C5-C6-C7-C8 -105°; C6-C7-C8-O9 -9°; C7-C8-O10-C11 146°; C8-O10-C11-O12 -25°; hydrogen bond N15-H···O12 2.00 Å", "energy_above_the_lowest_kj_per_mol": 13.3}
{"conformer": "5", "shape": "C1-O2-C3-C4 -180°; C5-C6-C7-C8 -91°; C6-C7-C8-O9 113°; C7-C8-O10-C11 -157°; C8-O10-C11-O12 -162°", "energy_above_the_lowest_kj_per_mol": 15.2}

COc1ccc(CC(=O)OC(=O)CC=O)cc1:

{"conformer": "1", "shape": "C1-O2-C3-C4 -7°; C5-C6-C7-C8 115°; C6-C7-C8-O9 142°; C7-C8-O10-C11 -43°; C8-O10-C11-O12 -32°", "energy_above_the_lowest_kj_per_mol": 0.0}
{"conformer": "2", "shape": "C1-O2-C3-C4 -5°; C5-C6-C7-C8 82°; C6-C7-C8-O9 151°; C7-C8-O10-C11 89°; C8-O10-C11-O12 8°", "energy_above_the_lowest_kj_per_mol": 3.1}
{"conformer": "3", "shape": "C1-O2-C3-C4 0°; C5-C6-C7-C8 61°; C6-C7-C8-O9 -140°; C7-C8-O10-C11 43°; C8-O10-C11-O12 27°", "energy_above_the_lowest_kj_per_mol": 4.2}
{"conformer": "4", "shape": "C1-O2-C3-C4 -1°; C5-C6-C7-C8 96°; C6-C7-C8-O9 99°; C7-C8-O10-C11 160°; C8-O10-C11-O12 141°", "energy_above_the_lowest_kj_per_mol": 6.8}
{"conformer": "5", "shape": "C1-O2-C3-C4 -179°; C5-C6-C7-C8 89°; C6-C7-C8-O9 104°; C7-C8-O10-C11 -164°; C8-O10-C11-O12 -162°", "energy_above_the_lowest_kj_per_mol": 7.2}

COc1ccc(CC(=O)OC(=O)CCC#N)cc1:

{"conformer": "1", "shape": "C1-O2-C3-C4 -2°; C5-C6-C7-C8 58°; C6-C7-C8-O9 -141°; C7-C8-O10-C11 41°; C8-O10-C11-O12 32°", "energy_above_the_lowest_kj_per_mol": 0.0}
{"conformer": "2", "shape": "C1-O2-C3-C4 178°; C5-C6-C7-C8 58°; C6-C7-C8-O9 -140°; C7-C8-O10-C11 47°; C8-O10-C11-O12 17°", "energy_above_the_lowest_kj_per_mol": 4.7}
{"conformer": "3", "shape": "C1-O2-C3-C4 -179°; C5-C6-C7-C8 88°; C6-C7-C8-O9 96°; C7-C8-O10-C11 167°; C8-O10-C11-O12 128°", "energy_above_the_lowest_kj_per_mol": 4.7}
{"conformer": "4", "shape": "C1-O2-C3-C4 180°; C5-C6-C7-C8 -100°; C6-C7-C8-O9 -96°; C7-C8-O10-C11 -164°; C8-O10-C11-O12 -127°", "energy_above_the_lowest_kj_per_mol": 6.2}
{"conformer": "5", "shape": "C1-O2-C3-C4 180°; C5-C6-C7-C8 -71°; C6-C7-C8-O9 116°; C7-C8-O10-C11 129°; C8-O10-C11-O12 -12°", "energy_above_the_lowest_kj_per_mol": 7.0}